Enthalpies of isomers (calculated, gas phase, 298.15 K)

**C11H12O3 (±1 kJ/mol)**

isomer: enthalpy above the lowest of these (kJ/mol)
- CC(=O)O[C@@H]1O[C@@H]1c1ccc(C)cc1: 1
- CC(=O)O[C@@H]1O[C@H]1c1ccc(C)cc1: 0

**C18H14N2OS2 (±4 kJ/mol)**

- C#Cc1cccc(CSc2ccc(NC(C)=O)c3ncsc23)c1: 11
- CO[C@@H](Sc1cscn1)c1nccc2cc3ccccc3cc12: 0

**C12H11NO (±3 kJ/mol)**

- N#CC/C=C/C=C/Oc1ccccc1: 229
- 1-acetamidonaphthalene (CC(=O)Nc1cccc2ccccc12): 0
- c1ccc(-c2nc(C3CC3)co2)cc1: 167
- N#CC[C@H]1C=C[C@@H](c2ccco2)C=C1: 241
- C=COCC(=C)c1ccc(C#N)cc1: 239
- N#CC/C=C/C=C/C=C/c1ccco1: 274

**C7H10S2 (±0.8 kJ/mol)**

- C#C[C@@H]1SCC[C@@H](C)S1: 8
- C#C[C@@H]1SCC[C@H](C)S1: 0

**C15H14N2O (±1.2 kJ/mol)**

- Nc1ccc(/C=C/[C@@H](C=O)c2ccncc2)cc1: 0
- Nc1ccc(/C=C\[C@@H](C=O)c2ccncc2)cc1: 4

**C16H21NO2 (±1.2 kJ/mol)**

- C[C@@H]1CC[C@@H]2[C@H]1CCO[C@@H]2C(=O)Nc1ccccc1: 0
- C[C@@H]1CC[C@@H]2[C@@H]1CCO[C@@H]2C(=O)Nc1ccccc1: 35
- C[C@@H]1CC[C@H]2[C@@H]1CCO[C@@H]2C(=O)Nc1ccccc1: 7
- C[C@@H]1CC[C@@H]2[C@@H]1CCO[C@H]2C(=O)Nc1ccccc1: 8

**C16H22N4 (±1.3 kJ/mol)**

- C#CC[C@@H](C)[C@@]1(C(C)C)Nc2nnc(C)nc2[C@@H]1C=C: 14
- C#CC[C@@H](C)[C@]1(C(C)C)Nc2nnc(C)nc2[C@H]1C=C: 4
- C#CC[C@@H](C)[C@@]1(C(C)C)Nc2nnc(C)nc2[C@H]1C=C: 7
- C#CC[C@@H](C)[C@]1(C(C)C)Nc2nnc(C)nc2[C@@H]1C=C: 0

**C10H7N3O4 (±1.1 kJ/mol)**

- N#CCC(=O)O/N=C\c1ccc([N+](=O)[O-])cc1: 8
- N#CCC(=O)O/N=C/c1ccc([N+](=O)[O-])cc1: 0